Distorted molecules, calculated positions (Å), displacements from the relaxed shape (Å), forces (eV/Å, ±0.009) and work on the way back, half of force times distance (eV). Atoms in the order of the SMILES, hydrogens last

CS(=O)(=O)/C(O)=C\C(=O)CCC#N:

atom	x (Å)	y (Å)	z (Å)	dx (Å)	dy (Å)	dz (Å)	Fx (eV/Å)	Fy (eV/Å)	Fz (eV/Å)	work (eV)
C1	-1.609	-2.334	1.245	0.001	-0.010	0.028	-1.170	1.428	-1.893	0.034
S2	-0.744	-1.196	2.230	0.006	-0.034	0.014	-0.954	3.245	-0.431	0.061
O3	-1.437	0.102	2.245	-0.008	0.011	0.023	1.167	-2.316	-0.022	0.018
O4	-0.406	-1.832	3.474	0.021	-0.015	0.012	0.128	-0.370	0.387	-0.006
C5	0.924	-0.980	1.475	0.029	-0.006	0.003	-1.547	0.077	-0.045	0.023
O6	1.836	-1.499	2.241	-0.006	0.010	-0.004	0.645	-1.047	1.892	0.011
C7	1.225	-0.309	0.370	0.024	0.000	0.024	-1.129	0.648	-1.299	0.029
C8	0.240	0.303	-0.589	0.000	-0.006	-0.009	-0.053	-0.471	0.509	0.001
O9	-0.925	-0.050	-0.698	-0.003	-0.012	-0.017	0.542	0.029	0.155	0.002
C10	0.784	1.409	-1.450	-0.019	-0.012	-0.014	0.915	0.684	0.533	0.017
C11	-0.273	2.042	-2.330	-0.002	0.009	-0.003	-0.794	-2.074	-1.183	0.007
C12	0.292	3.089	-3.166	0.008	-0.006	0.000	-5.111	-9.495	7.244	-0.008
N13	0.699	3.871	-3.773	-0.048	-0.056	0.046	5.052	9.557	-7.411	0.559
H14	-1.022	-3.196	1.164	-0.009	0.034	0.008	0.760	-1.356	-0.023	0.027
H15	-1.794	-1.887	0.209	-0.007	-0.012	-0.037	0.365	-0.437	1.592	0.028
H16	-2.561	-2.530	1.728	-0.020	-0.011	-0.019	0.011	-0.013	0.196	0.002
H17	1.380	-1.837	3.068	-0.021	-0.006	0.015	0.490	0.367	-0.877	0.013
H18	2.263	-0.197	0.153	0.008	-0.009	0.022	0.556	0.148	-0.141	0.000
H19	1.615	1.018	-2.050	-0.007	0.002	-0.015	-0.152	-0.018	0.045	0.000
H20	1.259	2.173	-0.789	0.011	-0.002	-0.005	-0.342	-0.488	-0.342	0.001
H21	-1.082	2.448	-1.729	-0.006	0.006	-0.009	-0.070	-0.052	-0.046	0.000
H22	-0.718	1.173	-2.993	-0.005	-0.097	-0.028	0.693	1.955	1.160	0.113

Sum of the work: 0.929 eV. Energy above the relaxed shape: 0.906 eV

CN(/C=C\CCl)C[N+](=O)[O-]:

atom	x (Å)	y (Å)	z (Å)	dx (Å)	dy (Å)	dz (Å)	Fx (eV/Å)	Fy (eV/Å)	Fz (eV/Å)	work (eV)
C1	1.787	1.281	-0.806	0.019	-0.001	0.006	-0.211	-1.232	-0.501	0.003
N2	0.933	0.313	-0.068	-0.013	-0.013	0.023	1.839	0.634	-1.995	0.039
C3	0.349	0.796	1.039	0.030	0.027	-0.022	-3.161	-1.970	1.772	0.094
C4	-0.748	0.321	1.732	0.019	-0.002	0.013	0.844	0.352	-1.163	0.000
C5	-1.720	-0.751	1.365	0.008	-0.007	0.019	0.578	0.248	-0.364	0.002
Cl6	-1.210	-2.385	1.915	-0.008	-0.001	-0.004	0.063	-0.267	0.203	0.001
C7	0.532	-0.823	-0.777	0.001	-0.011	0.014	-1.991	0.922	1.670	-0.006
N8	-0.605	-0.558	-1.755	0.004	-0.003	0.037	-0.798	2.487	-0.357	0.012
O9	-0.977	-1.487	-2.409	-0.004	0.038	0.024	-0.249	-1.488	-0.541	0.034
O10	-1.059	0.596	-1.882	0.004	0.024	-0.010	0.772	-1.036	0.614	0.014
H11	1.212	1.933	-1.458	0.040	-0.001	-0.005	-0.210	-0.050	-0.039	0.004
H12	2.308	1.882	-0.098	-0.010	-0.009	0.000	0.440	0.373	0.529	0.004
H13	2.524	0.729	-1.423	0.037	-0.013	0.003	-0.411	0.258	0.405	0.009
H14	0.847	1.586	1.501	-0.002	-0.015	-0.004	0.831	1.244	0.433	0.011
H15	-0.957	0.823	2.651	-0.008	0.018	-0.017	0.024	0.215	0.413	0.002
H16	-2.687	-0.579	1.786	0.000	-0.002	-0.039	-0.424	0.128	0.529	0.010
H17	-1.893	-0.865	0.310	0.001	-0.022	0.030	0.115	0.084	-0.371	0.006
H18	0.147	-1.596	-0.117	-0.009	-0.002	0.020	0.100	-0.091	-0.061	0.001
H19	1.258	-1.189	-1.407	-0.068	0.019	0.011	1.850	-0.811	-1.174	0.077

Sum of the work: 0.317 eV. Energy above the relaxed shape: 0.316 eV

C=C/C=C(\C(=O)C(=C)C)C(F)(F)F:

atom	x (Å)	y (Å)	z (Å)	dx (Å)	dy (Å)	dz (Å)	Fx (eV/Å)	Fy (eV/Å)	Fz (eV/Å)	work (eV)
C1	-3.341	0.167	0.912	-0.009	-0.056	0.103	0.155	2.007	-5.624	0.347
C2	-2.141	-0.050	0.344	-0.036	-0.007	0.000	0.830	-0.609	2.256	0.013
C3	-1.075	-0.589	1.248	-0.006	0.025	0.062	2.378	0.567	-6.373	0.198
C4	0.191	-0.869	0.759	0.013	0.007	-0.018	-1.257	0.793	2.487	0.028
C5	0.656	-0.640	-0.622	0.011	0.024	0.021	-0.892	-2.994	-3.327	0.076
O6	0.640	-1.670	-1.427	-0.065	-0.055	-0.030	0.459	4.159	2.824	0.172
C7	0.994	0.753	-1.080	-0.031	0.055	0.017	1.182	-2.034	-2.234	0.093
C8	0.975	1.763	-0.226	-0.032	0.035	0.017	0.126	-1.542	-1.697	0.043
C9	1.516	0.824	-2.574	0.083	0.012	-0.043	-7.633	0.927	1.840	0.351
C10	1.268	-1.410	1.741	0.079	0.062	0.032	-7.500	-1.592	-1.385	0.368
F11	0.636	-1.657	2.940	-0.067	0.008	0.003	1.234	0.607	-0.102	0.039
F12	2.243	-0.676	1.816	-0.012	-0.014	-0.013	4.514	3.323	1.399	0.059
F13	1.603	-2.556	1.274	-0.042	0.090	0.006	1.487	-2.835	-0.522	0.160
H14	-4.044	0.702	0.196	0.050	0.056	0.023	0.326	-0.929	1.544	0.000
H15	-3.557	-0.041	1.873	0.038	-0.060	0.035	-0.796	-0.608	2.931	-0.054
H16	-1.889	0.202	-0.681	-0.023	0.036	0.010	-0.201	-0.060	0.215	-0.002
H17	-1.296	-0.824	2.189	0.045	0.022	-0.018	-0.933	-0.771	3.671	0.063
H18	1.299	2.667	-0.573	0.003	-0.052	-0.010	0.584	2.419	-0.337	0.060
H19	0.683	1.556	0.724	-0.027	-0.047	-0.065	-0.794	0.064	2.694	0.078
H20	1.676	1.830	-2.815	-0.011	-0.011	-0.039	0.733	1.215	-0.532	0.000
H21	2.220	0.156	-2.693	-0.071	-0.018	0.043	3.888	-2.967	-0.814	0.129
H22	0.576	0.437	-3.205	-0.055	-0.039	-0.018	2.109	0.861	1.086	0.085

Sum of the work: 2.305 eV. Energy above the relaxed shape: 2.264 eV